# Calculated geometry and vibrations (gas phase, Å, at the energy minimum)

## N#CC[C@H]1CC[C@@H](Cc2ccccc2)C1=O, C14H15NO

Harmonic vibrations (cm^-1): 30, 47, 65, 84, 99, 116, 173, 195, 243, 257, 329, 362, 371, 403, 418, 435, 497, 541, 570, 595, 605, 628, 694, 719, 757, 785, 815, 858, 865, 871, 912, 926, 944, 951, 982, 994, 1010, 1011, 1018, 1050, 1056, 1073, 1108, 1130, 1149, 1166, 1173, 1191, 1202, 1210, 1238, 1252, 1280, 1292, 1307, 1325, 1338, 1350, 1351, 1368, 1378, 1388, 1478, 1488, 1489, 1497, 1510, 1533, 1630, 1653, 1792, 2297, 3017, 3047, 3051, 3055, 3060, 3068, 3101, 3110, 3114, 3121, 3170, 3177, 3189, 3196, 3208
Zero-point energy: 679 kJ/mol
Entropy at 298.15 K (vibrations below 60 cm^-1 counted as 60): 497.3 J/(mol K)
Rotational constants (GHz): 0.699, 0.452, 0.364

31
N#CC[C@H]1CC[C@@H](Cc2ccccc2)C1=O
H -0.393 0.151 -3.133
C 1.237 0.511 -1.798
H -0.821 2.138 -1.192
C 1.587 0.611 -0.338
C -0.603 -1.169 -1.475
H -2.661 -1.227 -1.021
O -0.046 -2.206 -1.743
H 1.364 2.743 -0.245
H 2.271 0.837 3.480
C 1.569 1.842 0.319
C 2.131 -0.455 1.769
H 2.365 -1.352 2.326
C -1.737 -1.022 -0.469
C -2.730 -1.942 1.595
C 1.811 1.926 1.686
H -2.647 0.821 0.283
C -1.250 1.155 -1.384
H 1.480 1.448 -2.300
C -1.598 -2.021 0.673
H -2.113 1.297 -2.035
C 2.083 0.775 2.418
N -3.634 -1.852 2.309
C -1.693 0.456 -0.089
C -0.251 0.199 -2.052
C 1.888 -0.535 0.402
H -1.524 -3.033 0.277
H 1.930 -1.494 -0.099
H -0.946 0.606 0.694
H 1.788 2.888 2.179
H 1.825 -0.279 -2.267
H -0.682 -1.815 1.229

## N#CC(O)(C#N)CC1CCC1, C8H10N2O

Harmonic vibrations (cm^-1): 41, 82, 105, 128, 150, 176, 224, 257, 322, 338, 340, 431, 479, 523, 576, 620, 668, 701, 780, 800, 872, 917, 942, 964, 988, 1011, 1057, 1073, 1130, 1139, 1187, 1210, 1248, 1262, 1268, 1282, 1287, 1308, 1340, 1370, 1412, 1482, 1486, 1493, 1519, 2290, 2291, 3049, 3052, 3056, 3064, 3074, 3108, 3120, 3129, 3141, 3807
Zero-point energy: 444 kJ/mol
Entropy at 298.15 K (vibrations below 60 cm^-1 counted as 60): 434.1 J/(mol K)
Rotational constants (GHz): 1.660, 0.763, 0.682

21
N#CC(O)(C#N)CC1CCC1
C 1.226 0.964 -0.430
C -0.944 -0.594 -2.086
H 0.361 -1.717 -0.019
H 1.008 0.680 2.660
N -0.517 -0.299 -3.119
H 1.881 -0.507 1.669
H 0.863 1.681 -1.161
H -0.571 1.082 0.795
O -1.965 -2.347 -0.858
H 1.775 0.177 -0.949
C -1.491 -1.024 -0.777
C -2.589 -0.099 -0.404
C 0.208 0.352 0.566
H -0.871 -1.401 1.203
H 3.103 1.460 0.738
C 2.017 1.488 0.787
C 1.308 0.421 1.648
N -3.451 0.602 -0.088
C -0.403 -1.007 0.300
H 1.697 2.491 1.062
H -2.645 -2.403 -1.536

## CO/C=C/C=C/C=C\[S@](C)=O, C8H12O2S

Harmonic vibrations (cm^-1): 26, 54, 58, 80, 144, 188, 192, 224, 234, 257, 288, 298, 337, 387, 399, 446, 495, 576, 670, 692, 738, 785, 834, 881, 941, 952, 968, 974, 979, 1017, 1082, 1113, 1182, 1184, 1186, 1225, 1250, 1281, 1323, 1328, 1331, 1362, 1395, 1453, 1471, 1477, 1504, 1515, 1611, 1671, 1688, 3027, 3041, 3098, 3137, 3141, 3150, 3154, 3168, 3168, 3170, 3193, 3197
Zero-point energy: 487 kJ/mol
Entropy at 298.15 K (vibrations below 60 cm^-1 counted as 60): 476.8 J/(mol K)
Rotational constants (GHz): 2.624, 0.262, 0.253

23
CO/C=C/C=C/C=C\[S@](C)=O
C -0.492 0.089 0.422
C -3.365 -2.463 -1.377
C -2.792 -0.847 0.638
H 2.177 0.225 -0.068
H 2.000 3.221 0.646
C 2.454 2.286 0.345
H 5.510 1.580 -0.401
H -2.980 -1.703 -2.054
H -0.079 -0.860 0.105
H 4.409 0.508 0.498
H 4.085 0.887 -1.212
C 4.477 1.277 -0.272
H -0.122 2.112 0.837
H -3.829 -0.733 0.931
H -2.263 1.110 1.102
C -1.900 0.153 0.742
O -3.044 -3.419 1.051
S -2.369 -2.485 0.119
H -4.398 -2.258 -1.101
C 0.312 1.168 0.521
C 1.726 1.160 0.233
O 3.770 2.442 0.120
H -3.285 -3.451 -1.824

## CO\C=C/C=C/C=C\[S@](C)=O, C8H12O2S

Harmonic vibrations (cm^-1): 22, 34, 44, 60, 107, 130, 168, 196, 223, 250, 259, 283, 337, 386, 427, 436, 531, 583, 690, 712, 741, 773, 792, 885, 924, 952, 966, 970, 976, 1018, 1081, 1112, 1145, 1168, 1184, 1205, 1228, 1280, 1305, 1325, 1328, 1376, 1437, 1453, 1471, 1489, 1507, 1513, 1609, 1665, 1692, 3028, 3041, 3099, 3142, 3150, 3153, 3162, 3163, 3165, 3168, 3171, 3200
Zero-point energy: 485 kJ/mol
Entropy at 298.15 K (vibrations below 60 cm^-1 counted as 60): 486.4 J/(mol K)
Rotational constants (GHz): 3.606, 0.251, 0.248

23
CO\C=C/C=C/C=C\[S@](C)=O
H 3.837 3.994 0.515
H -3.546 -3.717 -1.782
C 1.956 0.051 0.537
H -4.366 -2.133 -1.824
H -1.926 1.219 0.052
C -0.459 -0.344 0.271
H 4.583 2.753 1.543
H 4.760 2.671 -0.229
H 0.433 1.560 0.253
S -2.923 -2.377 0.053
H -2.644 -2.269 -2.318
H 2.154 -1.007 0.637
C 3.008 0.882 0.607
O 2.870 2.224 0.500
O -4.088 -2.754 0.887
C -1.809 0.141 0.089
C -3.420 -2.645 -1.655
C -2.916 -0.609 -0.041
C 0.597 0.492 0.344
H 4.017 0.516 0.755
H -0.304 -1.413 0.359
H -3.904 -0.175 -0.143
C 4.091 2.942 0.589

## CC(=O)O[C@H]1[C@H]2[C@H](C(F)F)[C@@H]12, C7H8F2O2

Harmonic vibrations (cm^-1): 36, 49, 63, 84, 144, 166, 212, 235, 378, 422, 470, 518, 576, 612, 657, 687, 762, 810, 870, 922, 949, 969, 1012, 1015, 1043, 1072, 1102, 1120, 1126, 1162, 1183, 1197, 1254, 1275, 1316, 1389, 1406, 1421, 1453, 1456, 1481, 1488, 1806, 3066, 3100, 3141, 3141, 3182, 3201, 3260, 3272
Zero-point energy: 375 kJ/mol
Entropy at 298.15 K (vibrations below 60 cm^-1 counted as 60): 437.6 J/(mol K)
Rotational constants (GHz): 2.746, 0.505, 0.476

19
CC(=O)O[C@H]1[C@H]2[C@H](C(F)F)[C@@H]12
O -1.835 0.190 2.206
F 2.314 2.110 -1.966
F 0.597 1.593 -3.219
H -2.650 -2.106 0.316
C 0.463 1.267 -0.056
C 0.482 0.226 0.988
C 0.859 0.416 -1.217
H 0.213 -0.401 -1.519
H 2.157 0.399 -2.959
C -1.546 -0.780 1.556
H -1.855 -2.884 1.675
C -2.402 -1.996 1.370
C 1.621 0.300 0.063
H -3.308 -1.890 1.956
H 2.659 0.503 0.256
C 1.533 1.077 -2.380
H 0.452 2.338 0.030
O -0.376 -0.908 0.891
H 0.623 0.546 2.009

## CCC/C=C/C(=O)CC(C)C, C10H18O

Harmonic vibrations (cm^-1): 34, 41, 70, 74, 112, 132, 152, 208, 228, 246, 262, 265, 323, 339, 362, 414, 439, 532, 575, 633, 750, 806, 840, 857, 893, 908, 925, 934, 979, 991, 1007, 1039, 1070, 1122, 1126, 1127, 1164, 1207, 1224, 1248, 1260, 1293, 1310, 1332, 1338, 1340, 1372, 1393, 1405, 1408, 1419, 1421, 1459, 1486, 1495, 1501, 1501, 1508, 1511, 1516, 1521, 1693, 1731, 3018, 3020, 3024, 3027, 3034, 3037, 3052, 3064, 3065, 3083, 3094, 3102, 3110, 3112, 3119, 3131, 3148, 3166
Zero-point energy: 684 kJ/mol
Entropy at 298.15 K (vibrations below 60 cm^-1 counted as 60): 488.2 J/(mol K)
Rotational constants (GHz): 2.205, 0.367, 0.342

29
CCC/C=C/C(=O)CC(C)C
C 1.567 -0.369 0.363
C -4.308 -1.547 2.039
H 0.625 -1.654 1.825
H -4.027 -2.393 2.666
C -0.785 -0.218 1.198
H 0.492 0.701 -1.147
C 2.592 1.062 -1.485
C 2.480 2.437 -2.131
H -1.623 -1.503 2.670
H -4.641 -0.743 2.696
H -0.968 0.635 0.553
H 3.499 1.025 -0.879
H 1.790 -0.010 -3.181
O 2.626 -0.962 0.457
H 3.325 2.627 -2.791
C -3.134 -1.097 1.183
H 1.239 1.699 0.078
H 2.775 -1.011 -2.102
H -3.436 -0.263 0.545
C 2.682 -0.024 -2.550
H 2.451 3.229 -1.381
H 3.547 0.139 -3.194
H -2.247 0.141 2.693
C 0.419 -0.802 1.188
C 1.406 0.824 -0.559
H -2.827 -1.905 0.515
H 1.569 2.507 -2.729
C -1.936 -0.674 2.032
H -5.154 -1.851 1.426